**Computed conformers (isolated molecules, atoms numbered as in the SMILES, hydrogens last, ±0.1 kcal/mol)**

**C=C[C@H](COC)OC/C=C\C(F)(F)F**

conformer	shape	energy above the lowest (kcal/mol)
1	C1-C2-C3-C4 -123°; C2-C3-C4-O5 170°; C3-C4-O5-C6 176°; C2-C3-O7-C8 -84°; C3-O7-C8-C9 -77°	0.00
2	C1-C2-C3-C4 109°; C2-C3-C4-O5 61°; C3-C4-O5-C6 -180°; C2-C3-O7-C8 -80°; C3-O7-C8-C9 179°	0.69
3	C1-C2-C3-C4 111°; C2-C3-C4-O5 58°; C3-C4-O5-C6 -179°; C2-C3-O7-C8 -83°; C3-O7-C8-C9 -77°	0.73
4	C1-C2-C3-C4 -121°; C2-C3-C4-O5 -52°; C3-C4-O5-C6 -176°; C2-C3-O7-C8 -73°; C3-O7-C8-C9 -77°	0.99
5	C1-C2-C3-C4 -124°; C2-C3-C4-O5 -52°; C3-C4-O5-C6 -86°; C2-C3-O7-C8 -70°; C3-O7-C8-C9 -168°	2.54

**C=C[C@H](COC)OC/C=C/C1CCC1**

conformer	shape	energy above the lowest (kcal/mol)
1	C1-C2-C3-C4 -120°; C2-C3-C4-O5 -53°; C3-C4-O5-C6 -176°; C2-C3-O7-C8 -74°; C3-O7-C8-C9 -80°	0.00
2	C1-C2-C3-C4 126°; C2-C3-C4-O5 66°; C3-C4-O5-C6 -179°; C2-C3-O7-C8 -147°; C3-O7-C8-C9 -173°	0.07
3	C1-C2-C3-C4 -116°; C2-C3-C4-O5 -52°; C3-C4-O5-C6 -178°; C2-C3-O7-C8 -70°; C3-O7-C8-C9 175°	0.46
4	C1-C2-C3-C4 -120°; C2-C3-C4-O5 64°; C3-C4-O5-C6 -180°; C2-C3-O7-C8 -70°; C3-O7-C8-C9 -176°	0.80
5	C1-C2-C3-C4 -107°; C2-C3-C4-O5 179°; C3-C4-O5-C6 -76°; C2-C3-O7-C8 -155°; C3-O7-C8-C9 165°	1.48

**C=C[C@H](COC)OC/C=C\CC#N**

conformer	shape	energy above the lowest (kcal/mol)
1	C1-C2-C3-C4 -123°; C2-C3-C4-O5 -56°; C3-C4-O5-C6 -172°; C2-C3-O7-C8 -72°; C3-O7-C8-C9 -174°	0.00
2	C1-C2-C3-C4 -125°; C2-C3-C4-O5 56°; C3-C4-O5-C6 74°; C2-C3-O7-C8 -61°; C3-O7-C8-C9 -65°	0.57
3	C1-C2-C3-C4 -110°; C2-C3-C4-O5 171°; C3-C4-O5-C6 178°; C2-C3-O7-C8 -155°; C3-O7-C8-C9 68°	0.58
4	C1-C2-C3-C4 -119°; C2-C3-C4-O5 -57°; C3-C4-O5-C6 -178°; C2-C3-O7-C8 -68°; C3-O7-C8-C9 175°	0.99

**C=C[C@H](COC)OC/C=C\CC(C)=O**

conformer	shape	energy above the lowest (kcal/mol)
1	C1-C2-C3-C4 -106°; C2-C3-C4-O5 172°; C3-C4-O5-C6 179°; C2-C3-O7-C8 -152°; C3-O7-C8-C9 64°	0.00
2	C1-C2-C3-C4 -117°; C2-C3-C4-O5 -54°; C3-C4-O5-C6 -178°; C2-C3-O7-C8 -59°; C3-O7-C8-C9 -63°	0.62
3	C1-C2-C3-C4 -119°; C2-C3-C4-O5 -54°; C3-C4-O5-C6 -176°; C2-C3-O7-C8 -67°; C3-O7-C8-C9 -179°	1.08
4	C1-C2-C3-C4 -110°; C2-C3-C4-O5 172°; C3-C4-O5-C6 179°; C2-C3-O7-C8 -152°; C3-O7-C8-C9 67°	2.13
5	C1-C2-C3-C4 -125°; C2-C3-C4-O5 168°; C3-C4-O5-C6 175°; C2-C3-O7-C8 -74°; C3-O7-C8-C9 -177°	2.40

**C=C[C@H](COC)OC/C=C\Cc1ccccc1**

conformer	shape	energy above the lowest (kcal/mol)
1	C1-C2-C3-C4 -115°; C2-C3-C4-O5 174°; C3-C4-O5-C6 95°; C2-C3-O7-C8 -61°; C3-O7-C8-C9 -59°	0.00
2	C1-C2-C3-C4 -7°; C2-C3-C4-O5 177°; C3-C4-O5-C6 176°; C2-C3-O7-C8 -141°; C3-O7-C8-C9 -166°	0.04
3	C1-C2-C3-C4 -116°; C2-C3-C4-O5 -177°; C3-C4-O5-C6 -66°; C2-C3-O7-C8 -72°; C3-O7-C8-C9 -178°	0.04
4	C1-C2-C3-C4 -122°; C2-C3-C4-O5 66°; C3-C4-O5-C6 -178°; C2-C3-O7-C8 -64°; C3-O7-C8-C9 -60°	1.62

**C=C[C@H](COC)OC/C=C/Cl**

conformer	shape	energy above the lowest (kcal/mol)
1	C1-C2-C3-C4 -121°; C2-C3-C4-O5 -49°; C3-C4-O5-C6 -81°; C2-C3-O7-C8 -69°; C3-O7-C8-C9 -177°	0.00
2	C1-C2-C3-C4 122°; C2-C3-C4-O5 165°; C3-C4-O5-C6 168°; C2-C3-O7-C8 -167°; C3-O7-C8-C9 -107°	0.28
3	C1-C2-C3-C4 -123°; C2-C3-C4-O5 -50°; C3-C4-O5-C6 -84°; C2-C3-O7-C8 -69°; C3-O7-C8-C9 -174°	0.43
4	C1-C2-C3-C4 -110°; C2-C3-C4-O5 164°; C3-C4-O5-C6 -82°; C2-C3-O7-C8 -173°; C3-O7-C8-C9 63°	0.77
5	C1-C2-C3-C4 -115°; C2-C3-C4-O5 66°; C3-C4-O5-C6 -104°; C2-C3-O7-C8 -72°; C3-O7-C8-C9 177°	0.88